Computed positions (Å) and forces (eV/Å, ±0.009), one bond to hydrogen stretched or pressed. Atoms in the order of the SMILES, hydrogens last

molecule	bond	relaxed length (Å)	length (Å)	force on H, away from its neighbour (eV/Å)	energy above the relaxed shape (eV)
COP(OC)OCc1ccc(C)cc1	C12–H27	1.09	0.95	6.40	0.37
C[S@@](=O)C[C@H](Cl)B(O)O	C1–H12	1.10	1.42	-4.54	1.01
CC(C)(C)/C(=C\F)C1CC1	C1–H12	1.09	1.42	-4.42	0.98
C=CCO/C=C\Cc1ccccc1	C11–H25	1.08	1.40	-4.76	1.04
C=C[C@@H](COC)O/C=C/Cl	C6–H18	1.09	1.01	3.65	0.15
COC(=O)[C@@H]1C(=O)OC[C@@H]1c1ccc(Cl)cc1	C9–H22	1.09	1.41	-4.51	1.00
CC[C@@H](O)/C=C/[N+](=O)[O-]	C1–H12	1.10	0.96	6.36	0.37

## COP(OC)OCc1ccc(C)cc1

atom	x (Å)	y (Å)	z (Å)	Fx (eV/Å)	Fy (eV/Å)	Fz (eV/Å)
C1	-0.37	-2.96	-3.64	-0.01	-0.01	0.01
O2	-1.12	-2.26	-2.66	0.01	-0.01	0.00
P3	-0.73	-2.54	-1.11	-0.02	0.02	0.01
O4	0.66	-1.68	-1.13	0.00	0.00	-0.01
C5	1.46	-1.72	0.05	-0.02	0.01	0.03
O6	-1.78	-1.53	-0.41	0.01	-0.02	-0.01
C7	-1.85	-0.14	-0.77	0.01	0.02	0.04
C8	-1.03	0.70	0.16	-0.02	-0.02	-0.01
C9	0.01	1.49	-0.31	0.03	0.02	-0.04
C10	0.78	2.24	0.57	-0.03	-0.02	0.00
C11	0.54	2.21	1.94	-0.01	0.06	-0.09
C12	1.36	3.04	2.89	-0.47	2.73	-5.41
C13	-0.50	1.41	2.41	0.05	0.02	0.00
C14	-1.28	0.66	1.54	0.00	0.00	0.00
H15	0.63	-2.54	-3.73	0.00	0.01	-0.01
H16	-0.90	-2.87	-4.58	0.00	0.00	0.00
H17	-0.28	-4.02	-3.38	0.00	0.01	0.00
H18	1.09	-1.01	0.78	0.00	-0.01	-0.01
H19	2.47	-1.44	-0.24	0.03	0.00	-0.01
H20	1.47	-2.72	0.49	0.00	-0.01	0.00
H21	-1.52	0.00	-1.80	0.01	0.00	-0.02
H22	-2.90	0.12	-0.71	-0.01	0.00	0.00
H23	0.23	1.50	-1.37	-0.01	0.00	0.02
H24	1.59	2.85	0.19	0.00	0.00	0.00
H25	2.36	3.21	2.50	-0.03	0.05	-0.08
H26	0.90	4.02	3.05	0.00	0.05	-0.10
H27	1.44	2.62	3.74	0.51	-2.88	5.69
H28	-0.70	1.37	3.47	-0.01	0.00	0.01
H29	-2.07	0.04	1.92	-0.01	-0.01	0.00

## C[S@@](=O)C[C@H](Cl)B(O)O

atom	x (Å)	y (Å)	z (Å)	Fx (eV/Å)	Fy (eV/Å)	Fz (eV/Å)
C1	-0.52	-2.73	0.40	-3.53	1.44	-0.29
S2	0.57	-1.52	-0.34	-0.44	-0.01	0.01
O3	0.01	-1.23	-1.69	0.12	0.01	0.01
C4	0.13	-0.15	0.75	0.04	0.01	0.02
C5	0.79	1.15	0.27	0.06	0.01	-0.01
Cl6	1.17	2.15	1.72	0.01	0.00	0.00
B7	-0.08	1.99	-0.80	-0.03	0.00	-0.02
O8	-0.24	3.33	-0.66	-0.01	-0.01	-0.03
O9	-0.65	1.39	-1.85	0.02	-0.01	0.02
H10	-0.23	-2.89	1.44	-0.22	0.07	0.05
H11	-0.41	-3.65	-0.16	-0.26	0.03	-0.06
H12	-1.85	-2.25	0.31	4.26	-1.55	0.30
H13	0.51	-0.44	1.73	-0.01	0.01	-0.01
H14	-0.96	-0.07	0.78	0.01	-0.04	-0.03
H15	1.77	0.91	-0.16	-0.02	0.01	0.01
H16	0.17	3.67	0.14	0.01	0.01	0.03
H17	-0.47	0.44	-1.92	-0.01	0.02	-0.01

## CC(C)(C)/C(=C\F)C1CC1

atom	x (Å)	y (Å)	z (Å)	Fx (eV/Å)	Fy (eV/Å)	Fz (eV/Å)
C1	1.50	-1.28	0.69	1.13	-3.09	-0.97
C2	0.69	-0.68	-0.46	0.12	-0.40	-0.17
C3	-0.45	-1.64	-0.80	0.00	-0.01	-0.03
C4	1.58	-0.55	-1.70	0.01	0.03	-0.03
C5	0.15	0.69	-0.05	0.05	0.00	0.12
C6	0.94	1.73	0.22	0.03	0.00	0.01
F7	2.29	1.65	0.19	-0.02	0.00	0.01
C8	-1.32	0.90	0.07	-0.04	-0.01	0.01
C9	-1.91	1.91	1.02	0.01	-0.02	0.00
C10	-2.04	0.44	1.31	-0.02	0.03	-0.04
H11	2.34	-0.64	0.96	0.16	-0.25	-0.08
H12	1.99	-2.56	0.32	-1.53	3.97	1.18
H13	0.87	-1.40	1.58	0.09	-0.28	-0.08
H14	-1.11	-1.80	0.05	-0.01	0.00	0.01
H15	-1.05	-1.29	-1.64	0.00	0.02	0.00
H16	-0.02	-2.61	-1.08	0.01	0.04	0.01
H17	2.44	0.09	-1.52	0.00	-0.01	-0.01
H18	1.01	-0.14	-2.54	-0.01	0.01	0.01
H19	1.94	-1.54	-2.00	-0.01	0.01	0.02
H20	0.61	2.71	0.50	0.00	-0.01	-0.02
H21	-1.87	0.76	-0.85	0.00	0.00	0.00
H22	-1.25	2.48	1.65	0.01	0.00	0.01
H23	-2.79	2.44	0.69	0.00	0.00	-0.01
H24	-1.43	0.05	2.11	0.01	-0.01	0.02
H25	-3.01	-0.02	1.19	0.02	0.00	0.01

## C=CCO/C=C\Cc1ccccc1

atom	x (Å)	y (Å)	z (Å)	Fx (eV/Å)	Fy (eV/Å)	Fz (eV/Å)
C1	-0.26	-2.22	2.01	-0.01	-0.04	0.01
C2	-0.04	-1.62	3.17	0.00	0.04	0.01
C3	0.22	-0.15	3.34	-0.03	-0.02	0.03
O4	0.21	0.57	2.12	-0.01	0.02	-0.03
C5	-1.03	0.84	1.64	0.00	-0.01	0.03
C6	-1.21	1.49	0.49	0.01	0.00	-0.01
C7	-0.09	1.97	-0.38	0.02	0.03	-0.01
C8	0.22	0.98	-1.48	-0.01	0.01	-0.01
C9	-0.25	1.17	-2.78	0.07	-0.03	0.12
C10	0.01	0.24	-3.78	0.00	-0.19	-0.38
C11	0.76	-0.90	-3.49	0.77	-2.72	-2.91
C12	1.23	-1.10	-2.20	0.14	-0.35	-0.23
C13	0.97	-0.16	-1.20	-0.07	0.10	-0.03
H14	-0.45	-3.29	1.97	0.00	0.02	0.00
H15	-0.27	-1.67	1.08	0.00	0.01	-0.02
H16	-0.05	-2.19	4.10	0.00	-0.01	0.01
H17	-0.50	0.28	4.04	0.01	-0.01	-0.01
H18	1.22	0.00	3.77	0.01	0.00	0.00
H19	-1.86	0.48	2.24	0.00	0.00	0.00
H20	-2.23	1.65	0.17	-0.01	0.00	0.00
H21	-0.35	2.93	-0.82	0.00	-0.01	0.01
H22	0.80	2.12	0.23	-0.01	0.00	-0.01
H23	-0.83	2.06	-3.01	0.00	-0.02	-0.02
H24	-0.36	0.41	-4.78	0.01	0.00	0.04
H25	1.02	-1.84	-4.50	-0.91	3.19	3.41
H26	1.82	-1.98	-1.97	-0.01	0.03	0.01
H27	1.34	-0.32	-0.20	0.01	-0.02	0.00

## C=C[C@@H](COC)O/C=C/Cl

atom	x (Å)	y (Å)	z (Å)	Fx (eV/Å)	Fy (eV/Å)	Fz (eV/Å)
C1	-1.32	-1.22	1.45	0.01	-0.03	0.00
C2	-1.00	-0.03	0.95	0.02	0.01	0.00
C3	0.24	0.22	0.15	-0.03	-0.01	-0.02
C4	-0.06	0.34	-1.34	-0.03	-0.04	0.00
O5	-0.48	-0.92	-1.80	0.07	-0.02	0.12
C6	-0.81	-0.89	-3.17	2.56	-2.22	0.49
O7	0.84	1.47	0.48	0.02	0.01	0.02
C8	1.51	1.55	1.66	0.00	0.00	0.00
C9	1.65	0.59	2.57	0.00	0.02	-0.01
Cl10	2.57	0.90	4.00	0.00	0.00	0.00
H11	-0.67	-2.07	1.34	-0.01	0.01	0.00
H12	-2.25	-1.37	1.99	0.00	0.00	0.00
H13	-1.66	0.82	1.05	-0.01	0.01	0.00
H14	0.96	-0.59	0.29	0.00	0.00	0.00
H15	0.85	0.66	-1.86	0.01	0.01	-0.01
H16	-0.83	1.10	-1.50	0.01	0.01	0.01
H17	-1.13	-1.89	-3.45	0.06	-0.05	-0.01
H18	-1.56	-0.24	-3.34	-2.72	2.36	-0.61
H19	0.05	-0.60	-3.78	0.06	-0.07	0.01
H20	1.95	2.52	1.79	-0.01	-0.01	0.00
H21	1.21	-0.39	2.53	0.00	-0.01	0.00

## COC(=O)[C@@H]1C(=O)OC[C@@H]1c1ccc(Cl)cc1

atom	x (Å)	y (Å)	z (Å)	Fx (eV/Å)	Fy (eV/Å)	Fz (eV/Å)
C1	2.78	1.72	0.11	-0.02	-0.04	-0.02
O2	1.38	1.85	0.39	0.00	0.02	-0.02
C3	0.91	0.95	1.25	0.03	-0.05	0.02
O4	1.58	0.09	1.78	0.02	0.06	0.00
C5	-0.58	1.09	1.45	0.00	0.01	0.00
C6	-0.91	0.90	2.92	0.08	0.11	-0.06
O7	-0.81	1.70	3.80	-0.02	-0.04	0.00
O8	-1.39	-0.35	3.12	0.05	-0.37	-0.28
C9	-1.35	-1.11	1.90	3.09	-1.81	0.26
C10	-1.35	-0.06	0.78	0.34	-0.16	0.05
C11	-0.87	-0.52	-0.56	0.02	-0.02	0.00
C12	0.24	-1.36	-0.72	0.03	0.01	-0.07
C13	0.68	-1.73	-1.98	0.00	0.01	0.03
C14	0.01	-1.27	-3.10	-0.02	0.01	-0.02
Cl15	0.55	-1.74	-4.68	0.00	0.00	0.00
C16	-1.10	-0.44	-2.98	0.01	0.00	0.04
C17	-1.53	-0.08	-1.71	0.00	0.00	-0.04
H18	3.01	2.52	-0.59	0.01	0.01	0.00
H19	3.36	1.82	1.02	0.01	0.00	0.01
H20	2.98	0.75	-0.35	-0.01	0.03	0.01
H21	-0.90	2.07	1.11	0.00	0.00	0.00
H22	-0.17	-1.89	1.90	-3.79	2.45	0.04
H23	-2.22	-1.75	1.88	0.24	-0.19	0.05
H24	-2.38	0.29	0.67	-0.05	-0.04	0.04
H25	0.78	-1.72	0.15	-0.01	0.01	-0.03
H26	1.53	-2.38	-2.10	-0.01	0.01	0.00
H27	-1.61	-0.09	-3.86	-0.01	0.00	-0.01
H28	-2.39	0.57	-1.61	-0.01	0.01	0.00

## CC[C@@H](O)/C=C/[N+](=O)[O-]

atom	x (Å)	y (Å)	z (Å)	Fx (eV/Å)	Fy (eV/Å)	Fz (eV/Å)
C1	-2.17	-1.01	1.31	3.62	-0.14	4.81
C2	-0.95	-0.14	1.09	0.09	-0.01	0.11
C3	-0.08	-0.62	-0.07	0.01	0.03	0.02
O4	-0.76	-0.58	-1.30	-0.02	0.00	0.00
C5	1.15	0.21	-0.18	-0.02	-0.03	0.01
C6	1.47	0.90	-1.27	0.01	0.01	-0.04
N7	2.68	1.71	-1.30	-0.01	0.00	0.03
O8	3.40	1.74	-0.31	0.00	0.00	-0.01
O9	2.88	2.32	-2.34	0.01	0.00	-0.01
H10	-1.89	-2.05	1.50	0.06	0.01	0.08
H11	-2.75	-0.66	2.16	0.09	-0.02	0.09
H12	-2.76	-0.99	0.55	-3.85	0.13	-5.06
H13	-0.34	-0.13	2.00	0.01	0.03	-0.02
H14	-1.24	0.89	0.89	0.00	0.01	-0.01
H15	0.24	-1.65	0.15	0.00	-0.01	0.00
H16	-1.52	-1.16	-1.25	0.00	-0.01	-0.02
H17	1.81	0.27	0.68	0.01	0.00	0.01
H18	0.91	0.94	-2.19	0.00	0.00	0.02